## Bonds broken and formed (calculated, gas phase, 298.15 K, bond dissociation enthalpies in kJ/mol, ±2 kJ/mol)

C#CN1CCC(C(C)(C)C)CC1 + hydrogen chloride (Cl) -> C#CN1CCC(Cl)CC1 + isobutane (CC(C)C); broken C-C in C#CN1CCC(C(C)(C)C)CC1 351.2, Cl-H in hydrogen chloride (Cl) 431.1; formed C-Cl in C#CN1CCC(Cl)CC1 358.4, C-H in isobutane (CC(C)C) 404.9; ΔH 782.3 - 763.3 = 19.0 kJ/mol